**Calculated bond lengths and angles (isolated molecules, atoms numbered as in the SMILES, hydrogens last)**

NC[C@@H](F)CCC(=O)O:

| bond | length (Å) |
| --- | --- |
| N1-C2 | 1.456 |
| C2-C3 | 1.515 |
| C3-F4 | 1.401 |
| C3-C5 | 1.516 |
| C5-C6 | 1.523 |
| C6-C7 | 1.502 |
| C7=O8 | 1.206 |
| C7-O9 | 1.346 |
| N1-H10 | 1.009 |
| N1-H11 | 1.012 |
| C2-H12 | 1.089 |
| C2-H13 | 1.097 |
| C3-H14 | 1.090 |
| C5-H15 | 1.090 |
| C5-H16 | 1.089 |
| C6-H17 | 1.092 |
| C6-H18 | 1.089 |
| O9-H19 | 0.965 |

| angle | value (degrees) |
| --- | --- |
| N1-C2-C3 | 109.6 |
| C2-C3-F4 | 107.5 |
| C2-C3-C5 | 116.0 |
| F4-C3-C5 | 107.9 |
| C3-C5-C6 | 114.0 |
| C5-C6-C7 | 114.4 |
| C6-C7-O8 | 126.3 |
| C6-C7-O9 | 111.6 |
| O8-C7-O9 | 122.0 |

NC[C@@H](F)CCO:

| bond | length (Å) |
| --- | --- |
| N1-C2 | 1.454 |
| C2-C3 | 1.514 |
| C3-F4 | 1.404 |
| C3-C5 | 1.511 |
| C5-C6 | 1.512 |
| C6-O7 | 1.423 |
| N1-H8 | 1.012 |
| N1-H9 | 1.012 |
| C2-H10 | 1.091 |
| C2-H11 | 1.092 |
| C3-H12 | 1.091 |
| C5-H13 | 1.092 |
| C5-H14 | 1.092 |
| C6-H15 | 1.092 |
| C6-H16 | 1.093 |
| O7-H17 | 0.958 |

| angle | value (degrees) |
| --- | --- |
| N1-C2-C3 | 115.3 |
| C2-C3-F4 | 107.7 |
| C2-C3-C5 | 113.3 |
| F4-C3-C5 | 108.1 |
| C3-C5-C6 | 112.7 |
| C5-C6-O7 | 107.4 |

NC[C@@H](F)CCl:

| bond | length (Å) |
| --- | --- |
| N1-C2 | 1.455 |
| C2-C3 | 1.507 |
| C3-F4 | 1.399 |
| C3-C5 | 1.513 |
| C5-Cl6 | 1.780 |
| N1-H7 | 1.011 |
| N1-H8 | 1.010 |
| C2-H9 | 1.097 |
| C2-H10 | 1.089 |
| C3-H11 | 1.089 |
| C5-H12 | 1.086 |
| C5-H13 | 1.085 |

| angle | value (degrees) |
| --- | --- |
| N1-C2-C3 | 109.2 |
| C2-C3-F4 | 107.9 |
| C2-C3-C5 | 114.3 |
| F4-C3-C5 | 105.7 |
| C3-C5-Cl6 | 110.5 |

NC[C@@H](F)Cc1ccc(N)cc1:

| bond | length (Å) |
| --- | --- |
| N1-C2 | 1.459 |
| C2-C3 | 1.512 |
| C3-F4 | 1.403 |
| C3-C5 | 1.518 |
| C5-C6 | 1.503 |
| C6:C7 | 1.394 |
| C7:C8 | 1.388 |
| C8:C9 | 1.396 |
| C9-N10 | 1.399 |
| C9:C11 | 1.395 |
| C11:C12 | 1.388 |
| C12:C6 | 1.394 |
| N1-H13 | 1.012 |
| N1-H14 | 1.010 |
| C2-H15 | 1.095 |
| C2-H16 | 1.090 |
| C3-H17 | 1.092 |
| C5-H18 | 1.088 |
| C5-H19 | 1.090 |
| C7-H20 | 1.083 |
| C8-H21 | 1.083 |
| N10-H22 | 1.007 |
| N10-H23 | 1.007 |
| C11-H24 | 1.083 |
| C12-H25 | 1.083 |

| angle | value (degrees) |
| --- | --- |
| N1-C2-C3 | 110.5 |
| C2-C3-F4 | 107.4 |
| C2-C3-C5 | 115.2 |
| F4-C3-C5 | 107.8 |
| C3-C5-C6 | 111.6 |
| C5-C6-C7 | 121.2 |
| C5-C6-C12 | 120.9 |
| C7-C6-C12 | 117.8 |
| C6-C7-C8 | 121.2 |
| C7-C8-C9 | 120.6 |
| C8-C9-N10 | 120.7 |
| C8-C9-C11 | 118.6 |
| N10-C9-C11 | 120.6 |
| C9-C11-C12 | 120.3 |

NC[C@@H](F)Cc1ccncc1:

| bond | length (Å) |
| --- | --- |
| N1-C2 | 1.458 |
| C2-C3 | 1.512 |
| C3-F4 | 1.400 |
| C3-C5 | 1.520 |
| C5-C6 | 1.501 |
| C6:C7 | 1.392 |
| C7:C8 | 1.389 |
| C8:N9 | 1.335 |
| N9:C10 | 1.336 |
| C10:C11 | 1.390 |
| C11:C6 | 1.392 |
| N1-H12 | 1.012 |
| N1-H13 | 1.010 |
| C2-H14 | 1.095 |
| C2-H15 | 1.090 |
| C3-H16 | 1.092 |
| C5-H17 | 1.088 |
| C5-H18 | 1.090 |
| C7-H19 | 1.082 |
| C8-H20 | 1.083 |
| C10-H21 | 1.083 |
| C11-H22 | 1.082 |

| angle | value (degrees) |
| --- | --- |
| N1-C2-C3 | 110.5 |
| C2-C3-F4 | 107.6 |
| C2-C3-C5 | 115.1 |
| F4-C3-C5 | 107.4 |
| C3-C5-C6 | 111.3 |
| C5-C6-C7 | 121.2 |
| C5-C6-C11 | 121.6 |
| C7-C6-C11 | 117.2 |
| C6-C7-C8 | 119.4 |
| C7-C8-N9 | 123.8 |
| C8-N9-C10 | 116.5 |
| N9-C10-C11 | 124.0 |
| C10-C11-C6 | 119.2 |

NCC[C@@H](F)C(F)(F)F:

| bond | length (Å) |
| --- | --- |
| N1-C2 | 1.461 |
| C2-C3 | 1.522 |
| C3-C4 | 1.509 |
| C4-F5 | 1.382 |
| C4-C6 | 1.517 |
| C6-F7 | 1.339 |
| C6-F8 | 1.334 |
| C6-F9 | 1.331 |
| N1-H10 | 1.012 |
| N1-H11 | 1.010 |
| C2-H12 | 1.089 |
| C2-H13 | 1.094 |
| C3-H14 | 1.090 |
| C3-H15 | 1.092 |
| C4-H16 | 1.089 |

| angle | value (degrees) |
| --- | --- |
| N1-C2-C3 | 109.9 |
| C2-C3-C4 | 111.2 |
| C3-C4-F5 | 109.6 |
| C3-C4-C6 | 112.8 |
| F5-C4-C6 | 106.9 |
| C4-C6-F7 | 109.8 |
| C4-C6-F8 | 112.2 |
| C4-C6-F9 | 111.5 |
| F7-C6-F8 | 107.7 |
| F7-C6-F9 | 107.8 |
| F8-C6-F9 | 107.7 |